Heats of reaction (calculated, isolated molecules, 298.15 K, ±0.03 eV)

reaction: ΔH (eV)
C#CCN1C(=O)CC(=O)NC1=O + [H][H] ⇌ C=CCN1C(=O)CC(=O)NC1=O: -1.885
C#CCN1C(=O)CC(=O)NC1=O + ClCl ⇌ C#CC(Cl)N1C(=O)CC(=O)NC1=O + Cl: -0.966
C#CCN1C(=O)CC(=O)NC1=O + C ⇌ C#C + CCN1C(=O)CC(=O)NC1=O: 0.095
C=CCN1C(=O)CC(=O)NC1=O + O ⇌ O=C1CC(=O)N(CCCO)C(=O)N1: -0.539
C=CCN1C(=O)CC(=O)NC1=O + C=CC=C ⇌ O=C1CC(=O)N(CC2CC=CCC2)C(=O)N1: -1.783
C=CCN1C(=O)CC(=O)NC1=O + Br ⇌ O=C1CC(=O)N(CCCBr)C(=O)N1: -0.810
C=CCN1C(=O)CC(=O)NC1=O + ClCl ⇌ C=CC(Cl)N1C(=O)CC(=O)NC1=O + Cl: -1.088
C=CN1C(=O)CC(=O)NC1=O + ClCl ⇌ C=CN1C(=O)NC(=O)C(Cl)C1=O + Cl: -0.913
C=CN1C(=O)CC(=O)NC1=O + O ⇌ CC(O)N1C(=O)CC(=O)NC1=O: -0.795
C=CN1C(=O)CC(=O)NC1=O + Br ⇌ O=C1CC(=O)N(CCBr)C(=O)N1: -0.859
C=CN1C(=O)CC(=O)NC1=O + Br ⇌ CC(Br)N1C(=O)CC(=O)NC1=O: -0.759
CC(=O)ON1C(=O)CC(=O)NC1=O + C ⇌ CC + O=CON1C(=O)CC(=O)NC1=O: 0.516
CC(=O)ON1C(=O)CC(=O)NC1=O + ClCl ⇌ O=C1CC(=O)N(OC(=O)CCl)C(=O)N1 + Cl: -0.923
CC(=O)ON1C(=O)CC(=O)NC1=O + ClCl ⇌ CC(=O)ON1C(=O)NC(=O)C(Cl)C1=O + Cl: -0.880
CC(C)(C)N1C(=O)CC(=O)NC1=O + ClCl ⇌ CC(C)(CCl)N1C(=O)CC(=O)NC1=O + Cl: -1.264
CC(C)(C)N1C(=O)CC(=O)NC1=O + C ⇌ CC + CC(C)N1C(=O)CC(=O)NC1=O: -0.091
CC(C)(C)N1C(=O)CC(=O)NC1=O + ClCl ⇌ CC(C)(C)N1C(=O)NC(=O)C(Cl)C1=O + Cl: -0.964
COC(=O)N1C(=O)CC(=O)NC1=O + ClCl ⇌ COC(=O)N1C(=O)NC(=O)C(Cl)C1=O + Cl: -0.876
COC(=O)N1C(=O)CC(=O)NC1=O + O ⇌ CO + O=C1CC(=O)N(C(=O)O)C(=O)N1: 0.240
COC(=O)N1C(=O)CC(=O)NC1=O + ClCl ⇌ O=C1CC(=O)N(C(=O)OCCl)C(=O)N1 + Cl: -1.095
COc1ccc(N2C(=O)CC(=O)NC2=O)cc1 + ClCl ⇌ O=C1CC(=O)N(c2ccc(OCCl)cc2)C(=O)N1 + Cl: -1.292
COc1ccc(N2C(=O)CC(=O)NC2=O)cc1 + O[N+](=O)[O-] ⇌ COc1ccc(N2C(=O)CC(=O)NC2=O)c([N+](=O)[O-])c1 + O: -1.207
COc1ccc(N2C(=O)CC(=O)NC2=O)cc1 + O[N+](=O)[O-] ⇌ COc1ccc(N2C(=O)CC(=O)NC2=O)cc1[N+](=O)[O-] + O: -1.023
COc1ccc(N2C(=O)CC(=O)NC2=O)cc1 + ClCl ⇌ COc1ccc(N2C(=O)CC(=O)NC2=O)c(Cl)c1 + Cl: -1.273